Reaction enthalpies from bond strengths, calculated (isolated molecules, 298.15 K, bond dissociation enthalpies in kJ/mol, machine-learned potential, ±2 kJ/mol)

CC(C)(C)C1CC(S(C)(=O)=O)OC1=O + hydrogen chloride, Cl -> CS(=O)(=O)C1CC(Cl)C(=O)O1 + isobutane, CC(C)C; broken C-C in CC(C)(C)C1CC(S(C)(=O)=O)OC1=O 344.4, Cl-H in hydrogen chloride, Cl 431.1; formed C-Cl in CS(=O)(=O)C1CC(Cl)C(=O)O1 313.8, C-H in isobutane, CC(C)C 404.9; ΔH 775.5 - 718.7 = 56.8 kJ/mol

CC(C)C1CC(C#N)C(=O)O1 + ammonia, N -> CC(C)N + N#CC1CCOC1=O; broken C-C in CC(C)C1CC(C#N)C(=O)O1 374.2, N-H in ammonia, N 448.6; formed C-N in CC(C)N 359.6, C-H in N#CC1CCOC1=O 408.8; ΔH 822.8 - 768.4 = 54.4 kJ/mol

CC(C)C1CC(C2CC2)C(=O)O1 + chloromethane, CCl -> isobutane, CC(C)C + O=C1OC(Cl)CC1C1CC1; broken C-C in CC(C)C1CC(C2CC2)C(=O)O1 370.1, C-Cl in chloromethane, CCl 349.7; formed C-C in isobutane, CC(C)C 369.2, C-Cl in O=C1OC(Cl)CC1C1CC1 350.4; ΔH 719.8 - 719.6 = 0.2 kJ/mol

CC(C)C1CC(C=O)OC1=O + chloromethane, CCl -> CC(=O)C1CC(C(C)C)C(=O)O1 + hydrogen chloride, Cl; broken C-H in CC(C)C1CC(C=O)OC1=O 378.8, C-Cl in chloromethane, CCl 349.7; formed C-C in CC(=O)C1CC(C(C)C)C(=O)O1 363.9, H-Cl in hydrogen chloride, Cl 431.1; ΔH 728.5 - 795.0 = -66.5 kJ/mol